**Computed effects of one substituent (gas phase, 298.15 K, from a machine-learned potential, ±0.03 eV)**

Bond dissociation enthalpy:

| substituent | molecule | product | bond dissociation enthalpy (eV) |
| --- | --- | --- | --- |
| hydroxymethyl | C[Si](C)(C)C(O)CCO | C[Si](C)(C)C([O])CCO + [H] | 4.063 |
| cyclobutyl | C[Si](C)(C)C(O)CC1CCC1 | C[Si](C)(C)C([O])CC1CCC1 + [H] | 4.067 |
| 4-chlorophenyl | C[Si](C)(C)C(O)Cc1ccc(Cl)cc1 | C[Si](C)(C)C([O])Cc1ccc(Cl)cc1 + [H] | 4.101 |
| 4-methylphenyl | Cc1ccc(CC(O)[Si](C)(C)C)cc1 | Cc1ccc(CC([O])[Si](C)(C)C)cc1 + [H] | 4.110 |
| methoxy | COCC(O)[Si](C)(C)C | COCC([O])[Si](C)(C)C + [H] | 4.195 |

| substituent | molecule | product | bond dissociation enthalpy (eV) |
| --- | --- | --- | --- |
| methylsulfonyl | CS(=O)(=O)CNS(=O)(=O)c1cccc(C=O)c1 | CS(=O)(=O)CNS(=O)(=O)c1[c]ccc(C=O)c1 + [H] | 4.958 |
| methyl | CCNS(=O)(=O)c1cccc(C=O)c1 | CCNS(=O)(=O)c1[c]ccc(C=O)c1 + [H] | 4.960 |
| formyl | O=CCNS(=O)(=O)c1cccc(C=O)c1 | O=CCNS(=O)(=O)c1[c]ccc(C=O)c1 + [H] | 4.960 |
| fluoro | O=Cc1cccc(S(=O)(=O)NCF)c1 | O=Cc1cc[c]c(S(=O)(=O)NCF)c1 + [H] | 4.970 |
| carbamoyl | NC(=O)CNS(=O)(=O)c1cccc(C=O)c1 | NC(=O)CNS(=O)(=O)c1[c]ccc(C=O)c1 + [H] | 4.985 |

Imine formation with methylamine with CN:

| substituent | molecule | product | reaction enthalpy (eV) |
| --- | --- | --- | --- |
| hydroxy | CC(=O)CC(=O)O | CN=C(C)CC(=O)O + O | -0.149 |
| bromo | CC(=O)CC(=O)Br | CN=C(C)CC(=O)Br + O | -0.112 |
| nitro | CC(=O)CC(=O)[N+](=O)[O-] | CN=C(C)CC(=O)[N+](=O)[O-] + O | -0.110 |
| mercapto | CC(=O)CC(=O)S | CN=C(C)CC(=O)S + O | -0.090 |
| methylthio | CSC(=O)CC(C)=O | CN=C(C)CC(=O)SC + O | -0.038 |